Enthalpies of homolysis, computed (gas phase, 298.15 K, ±0.02 eV)

**O=[N+]([O-])C1CCCC(Cl)C1**

bond	radicals formed	enthalpy of homolysis (eV)
C-H	O=[N+]([O-])C1[CH]CCC(Cl)C1 + [H] (hydrogen atom)	4.374
C-H	O=[N+]([O-])C1[CH]C(Cl)CCC1 + [H] (hydrogen atom)	4.333
C-H	O=[N+]([O-])C1C[CH]CC(Cl)C1 + [H] (hydrogen atom)	4.326
C-H	O=[N+]([O-])C1CC[CH]C(Cl)C1 + [H] (hydrogen atom)	4.274
C-H	O=[N+]([O-])C1CCC[C](Cl)C1 + [H] (hydrogen atom)	4.201
C-H	O=[N+]([O-])[C]1CCCC(Cl)C1 + [H] (hydrogen atom)	4.119
C-Cl	O=[N+]([O-])C1C[CH]CCC1 + [Cl] (chlorine atom)	3.684
C-N	O=[N+][O-] + ClC1C[CH]CCC1	2.678

**O=[N+]([O-])C1CCCC(F)C1**

bond	radicals formed	enthalpy of homolysis (eV)
C-F	O=[N+]([O-])C1C[CH]CCC1 + [F] (fluorine atom)	4.975
C-H	O=[N+]([O-])C1[CH]C(F)CCC1 + [H] (hydrogen atom)	4.393
C-H	O=[N+]([O-])C1[CH]CCC(F)C1 + [H] (hydrogen atom)	4.373
C-H	O=[N+]([O-])C1CC[CH]C(F)C1 + [H] (hydrogen atom)	4.362
C-H	O=[N+]([O-])C1C[CH]CC(F)C1 + [H] (hydrogen atom)	4.323
C-H	O=[N+]([O-])C1CCC[C](F)C1 + [H] (hydrogen atom)	4.305
C-H	O=[N+]([O-])[C]1CCCC(F)C1 + [H] (hydrogen atom)	4.114
C-N	O=[N+][O-] + FC1C[CH]CCC1	2.700

**O=[N+]([O-])C1CCCC(O)C1**

bond	radicals formed	enthalpy of homolysis (eV)
O-H	[O]C1CCCC([N+](=O)[O-])C1 + [H] (hydrogen atom)	4.629
C-H	O=[N+]([O-])C1[CH]CCC(O)C1 + [H] (hydrogen atom)	4.353
C-H	O=[N+]([O-])C1CC[CH]C(O)C1 + [H] (hydrogen atom)	4.338
C-H	O=[N+]([O-])C1[CH]C(O)CCC1 + [H] (hydrogen atom)	4.336
C-H	O=[N+]([O-])C1C[CH]CC(O)C1 + [H] (hydrogen atom)	4.325
C-O	O=[N+]([O-])C1C[CH]CCC1 + [OH] (hydroxyl radical)	4.148
C-H	O=[N+]([O-])[C]1CCCC(O)C1 + [H] (hydrogen atom)	4.107
C-H	O=[N+]([O-])C1CCC[C](O)C1 + [H] (hydrogen atom)	4.103
C-N	O=[N+][O-] + OC1C[CH]CCC1	2.719

**O=[N+]([O-])NC1CCCCC1**

bond	radicals formed	enthalpy of homolysis (eV)
C-H	O=[N+]([O-])NC1[CH]CCCC1 + [H] (hydrogen atom)	4.343
N-H	O=[N+]([O-])[N]C1CCCCC1 + [H] (hydrogen atom)	4.341
C-H	O=[N+]([O-])NC1CC[CH]CC1 + [H] (hydrogen atom)	4.309
C-H	O=[N+]([O-])NC1C[CH]CCC1 + [H] (hydrogen atom)	4.301
C-H	O=[N+]([O-])N[C]1CCCCC1 + [H] (hydrogen atom)	4.169
C-N	[NH][N+](=O)[O-] + [CH]1CCCCC1	4.010
N-N	O=[N+][O-] + [NH]C1CCCCC1	2.240

**OC1CCCC(Cc2ccccc2)C1**

bond	radicals formed	enthalpy of homolysis (eV)
C-H	OC1CCCC(Cc2cc[c]cc2)C1 + [H] (hydrogen atom)	4.895
C-H	OC1CCCC(Cc2c[c]ccc2)C1 + [H] (hydrogen atom)	4.875
C-H	OC1CCCC(Cc2[c]cccc2)C1 + [H] (hydrogen atom)	4.872
O-H	[O]C1CCCC(Cc2ccccc2)C1 + [H] (hydrogen atom)	4.593
C-C	[CH2]C1CCCC(O)C1 + [c]1ccccc1 (phenyl radical)	4.505
C-H	OC1[CH]CCC(Cc2ccccc2)C1 + [H] (hydrogen atom)	4.358
C-H	OC1[CH]C(Cc2ccccc2)CCC1 + [H] (hydrogen atom)	4.349
C-H	OC1CC[CH]C(Cc2ccccc2)C1 + [H] (hydrogen atom)	4.313
C-H	OC1C[CH]CC(Cc2ccccc2)C1 + [H] (hydrogen atom)	4.288
C-H	OC1CCC[C](Cc2ccccc2)C1 + [H] (hydrogen atom)	4.229
C-O	[OH] (hydroxyl radical) + [CH]1CCCC(Cc2ccccc2)C1	4.165
C-H	O[C]1CCCC(Cc2ccccc2)C1 + [H] (hydrogen atom)	4.078
C-H	OC1CCCC([CH]c2ccccc2)C1 + [H] (hydrogen atom)	3.970
C-C	OC1C[CH]CCC1 + [CH2]c1ccccc1 (benzyl radical)	3.356

**OC1CCCC(Cl)C1**

bond	radicals formed	enthalpy of homolysis (eV)
O-H	[O]C1CCCC(Cl)C1 + [H] (hydrogen atom)	4.606
C-H	OC1[CH]CCC(Cl)C1 + [H] (hydrogen atom)	4.328
C-H	OC1C[CH]CC(Cl)C1 + [H] (hydrogen atom)	4.306
C-H	OC1[CH]C(Cl)CCC1 + [H] (hydrogen atom)	4.303
C-H	OC1CC[CH]C(Cl)C1 + [H] (hydrogen atom)	4.268
C-H	OC1CCC[C](Cl)C1 + [H] (hydrogen atom)	4.186
C-O	[OH] (hydroxyl radical) + ClC1C[CH]CCC1	4.136
C-H	O[C]1CCCC(Cl)C1 + [H] (hydrogen atom)	4.085
C-Cl	OC1C[CH]CCC1 + [Cl] (chlorine atom)	3.713

**OC1CCCC(F)C1**

bond	radicals formed	enthalpy of homolysis (eV)
C-F	OC1C[CH]CCC1 + [F] (fluorine atom)	4.993
O-H	[O]C1CCCC(F)C1 + [H] (hydrogen atom)	4.609
C-H	OC1[CH]C(F)CCC1 + [H] (hydrogen atom)	4.385
C-H	OC1[CH]CCC(F)C1 + [H] (hydrogen atom)	4.344
C-H	OC1CC[CH]C(F)C1 + [H] (hydrogen atom)	4.334
C-H	OC1C[CH]CC(F)C1 + [H] (hydrogen atom)	4.300
C-H	OC1CCC[C](F)C1 + [H] (hydrogen atom)	4.277
C-O	[OH] (hydroxyl radical) + FC1C[CH]CCC1	4.147
C-H	O[C]1CCCC(F)C1 + [H] (hydrogen atom)	4.092

**OC1CCCC(O)C1**

bond	radicals formed	enthalpy of homolysis (eV)
O-H	[O]C1CCCC(O)C1 + [H] (hydrogen atom)	4.588
C-H	OC1[CH]C(O)CCC1 + [H] (hydrogen atom)	4.382
C-H	OC1[CH]CCC(O)C1 + [H] (hydrogen atom)	4.377
C-H	OC1C[CH]CC(O)C1 + [H] (hydrogen atom)	4.298
C-O	[OH] (hydroxyl radical) + OC1C[CH]CCC1	4.186
C-H	O[C]1CCCC(O)C1 + [H] (hydrogen atom)	4.119